**Reaction thermochemistry (calculated, isolated molecules, 298.15 K, ±0.03 eV)**

reaction: type | ΔH (eV)
- NCc1nccc(O)n1 + O[N+](=O)[O-] ⇌ NCc1ncc([N+](=O)[O-])c(O)n1 + O: nitration of the aromatic ring with nitric acid | -1.140
- NCc1nccc(O)n1 + O[N+](=O)[O-] ⇌ NCc1nc(O)cc([N+](=O)[O-])n1 + O: nitration of the aromatic ring with nitric acid | -1.160
- Nc1ccnc(Br)n1 + Cl ⇌ Nc1ccnc(Cl)n1 + Br: exchange of bromine for chlorine | 0.008
- Nc1ccnc(Br)n1 + ClCl ⇌ Nc1cc(Cl)nc(Br)n1 + Cl: chlorination of the aromatic ring | -1.310
- Nc1ccnc(C(=O)O)n1 + CO ⇌ COC(=O)c1nccc(N)n1 + O: esterification with methanol | -0.067
- Nc1ccnc(C(=O)O)n1 + CN ⇌ CNC(=O)c1nccc(N)n1 + O: condensation of the acid with methylamine | -0.390
- Nc1ccnc(C(F)(F)F)n1 + O[N+](=O)[O-] ⇌ Nc1cc([N+](=O)[O-])nc(C(F)(F)F)n1 + O: nitration of the aromatic ring with nitric acid | -1.123
- Nc1ccnc(C(F)(F)F)n1 + ClCl ⇌ Nc1cc(Cl)nc(C(F)(F)F)n1 + Cl: chlorination of the aromatic ring | -1.302